## Conformers (calculated, isolated molecules, atoms numbered as in the SMILES, hydrogens last, ±0.4 kJ/mol)

### CCO[C@@]1(/C=N/O)CCCN[C@H](C(F)F)CC1

conformer: shape, energy above the lowest (kJ/mol)
1: C1-C2-O3-C4 -174°; C2-O3-C4-C5 63°; O3-C4-C5-N6 -136°; C5-N6-O7-H24 -180°; N11-C12-C13-F14 -54°, 0.00
2: C1-C2-O3-C4 169°; C2-O3-C4-C5 -68°; O3-C4-C5-N6 123°; C5-N6-O7-H24 -180°; N11-C12-C13-F14 62°, 1.18
3: C1-C2-O3-C4 171°; C2-O3-C4-C5 -68°; O3-C4-C5-N6 121°; C5-N6-O7-H24 -179°; N11-C12-C13-F14 -65°, 8.14
4: C1-C2-O3-C4 166°; C2-O3-C4-C5 -68°; O3-C4-C5-N6 137°; C5-N6-O7-H24 -180°; N11-C12-C13-F14 -60°, 10.18
5: C1-C2-O3-C4 -163°; C2-O3-C4-C5 67°; O3-C4-C5-N6 -133°; C5-N6-O7-H24 180°; N11-C12-C13-F14 49°, 10.85

### CCO[C@@]1(/C=N\O)CCCN[C@@H](C(F)F)CC1

1: C1-C2-O3-C4 168°; C2-O3-C4-C5 -65°; O3-C4-C5-N6 -36°; C5-N6-O7-H24 9°; N11-C12-C13-F14 -51°; hydrogen bond O7-H···O3 1.80 Å, 0.00
2: C1-C2-O3-C4 -169°; C2-O3-C4-C5 65°; O3-C4-C5-N6 36°; C5-N6-O7-H24 -8°; N11-C12-C13-F14 71°; hydrogen bond O7-H···O3 1.80 Å, 1.49
3: C1-C2-O3-C4 164°; C2-O3-C4-C5 -69°; O3-C4-C5-N6 167°; C5-N6-O7-H24 -179°; N11-C12-C13-F14 54°, 2.10
4: C1-C2-O3-C4 172°; C2-O3-C4-C5 -55°; O3-C4-C5-N6 -41°; C5-N6-O7-H24 -178°; N11-C12-C13-F14 -53°, 3.35
5: C1-C2-O3-C4 -165°; C2-O3-C4-C5 66°; O3-C4-C5-N6 36°; C5-N6-O7-H24 -9°; N11-C12-C13-F14 54°; hydrogen bond O7-H···O3 1.79 Å, 7.58

### CCO[C@@]1(CC(=O)O)C[C@@H]2C[C@@H]2N[C@@H]1Br

1: C1-C2-O3-C4 -168°; C2-O3-C4-C5 70°; O3-C4-C5-C6 44°; C4-C5-C6-O7 75°; C5-C6-O8-H23 179°, 0.00
2: C1-C2-O3-C4 173°; C2-O3-C4-C5 65°; O3-C4-C5-C6 -88°; C4-C5-C6-O7 12°; C5-C6-O8-H23 -180°, 2.59
3: C1-C2-O3-C4 167°; C2-O3-C4-C5 -69°; O3-C4-C5-C6 -36°; C4-C5-C6-O7 106°; C5-C6-O8-H23 179°, 3.38
4: C1-C2-O3-C4 169°; C2-O3-C4-C5 -72°; O3-C4-C5-C6 -45°; C4-C5-C6-O7 -69°; C5-C6-O8-H23 -179°, 3.95
5: C1-C2-O3-C4 174°; C2-O3-C4-C5 -154°; O3-C4-C5-C6 52°; C4-C5-C6-O7 48°; C5-C6-O8-H23 -178°, 7.35

### CCO[C@@]1(CC(=O)O)C[C@@H]2C[C@H]2N[C@@H]1Br

1: C1-C2-O3-C4 158°; C2-O3-C4-C5 174°; O3-C4-C5-C6 69°; C4-C5-C6-O7 131°; C5-C6-O8-H23 5°; hydrogen bond O8-H···O3 1.82 Å, 0.00
2: C1-C2-O3-C4 162°; C2-O3-C4-C5 172°; O3-C4-C5-C6 55°; C4-C5-C6-O7 71°; C5-C6-O8-H23 180°, 4.70
3: C1-C2-O3-C4 -152°; C2-O3-C4-C5 -172°; O3-C4-C5-C6 56°; C4-C5-C6-O7 67°; C5-C6-O8-H23 180°, 9.35
4: C1-C2-O3-C4 160°; C2-O3-C4-C5 177°; O3-C4-C5-C6 -179°; C4-C5-C6-O7 -70°; C5-C6-O8-H23 -180°, 12.56
5: C1-C2-O3-C4 -158°; C2-O3-C4-C5 52°; O3-C4-C5-C6 59°; C4-C5-C6-O7 89°; C5-C6-O8-H23 179°, 12.91

### CCO[C@@]1(CC(=O)n2nccc2C)CO[C@@H](O)O[C@H]1C(C)=O

1: C1-C2-O3-C4 180°; C2-O3-C4-C5 -159°; O3-C4-C5-C6 -171°; C4-C5-C6-O7 -9°; C5-C6-N8-N9 3°; O3 on C4 axial; C5 on C4 equatorial; O17 on C16 equatorial; C20 on C19 equatorial, 0.00
2: C1-C2-O3-C4 -168°; C2-O3-C4-C5 73°; O3-C4-C5-C6 61°; C4-C5-C6-O7 76°; C5-C6-N8-N9 -6°; hydrogen bond O17-H···O3 1.90 Å, 3.02
3: C1-C2-O3-C4 166°; C2-O3-C4-C5 46°; O3-C4-C5-C6 -178°; C4-C5-C6-O7 -9°; C5-C6-N8-N9 3°; O3 on C4 axial; C5 on C4 equatorial; O17 on C16 equatorial; C20 on C19 equatorial, 5.97
4: C1-C2-O3-C4 169°; C2-O3-C4-C5 35°; O3-C4-C5-C6 63°; C4-C5-C6-O7 1°; C5-C6-N8-N9 -1°; hydrogen bond O17-H···O3 1.96 Å, 11.27
5: C1-C2-O3-C4 -166°; C2-O3-C4-C5 -46°; O3-C4-C5-C6 -173°; C4-C5-C6-O7 70°; C5-C6-N8-N9 4°; hydrogen bond O17-H···O3 1.98 Å, 17.79

### CCO[C@@]1(CC(=O)n2nccc2C)CO[C@H](O)O[C@@H]1C(C)=O

1: C1-C2-O3-C4 -173°; C2-O3-C4-C5 -50°; O3-C4-C5-C6 -160°; C4-C5-C6-O7 92°; C5-C6-N8-N9 -15°; O3 on C4 equatorial; C5 on C4 axial; O17 on C16 equatorial; C20 on C19 equatorial, 0.00
2: C1-C2-O3-C4 -178°; C2-O3-C4-C5 -48°; O3-C4-C5-C6 -54°; C4-C5-C6-O7 36°; C5-C6-N8-N9 -11°; O3 on C4 equatorial; C5 on C4 axial; O17 on C16 equatorial; C20 on C19 equatorial, 4.81
3: C1-C2-O3-C4 -178°; C2-O3-C4-C5 -47°; O3-C4-C5-C6 -54°; C4-C5-C6-O7 32°; C5-C6-N8-N9 -12°; O3 on C4 equatorial; C5 on C4 axial; O17 on C16 equatorial; C20 on C19 equatorial, 4.92
4: C1-C2-O3-C4 -169°; C2-O3-C4-C5 -178°; O3-C4-C5-C6 65°; C4-C5-C6-O7 6°; C5-C6-N8-N9 -3°; O3 on C4 equatorial; C5 on C4 axial; O17 on C16 equatorial; C20 on C19 equatorial, 5.80
5: C1-C2-O3-C4 -167°; C2-O3-C4-C5 -52°; O3-C4-C5-C6 -168°; C4-C5-C6-O7 -43°; C5-C6-N8-N9 10°; hydrogen bond O17-H···O7 1.96 Å, 7.89